Tautomeric equilibria, computed (gas phase, 298.15 K, ±2 kJ/mol)

| tautomer A | tautomer B | ΔH (A to B) (kJ/mol) | ΔG (A to B) (kJ/mol) |
| --- | --- | --- | --- |
| NC(=O)N1CCN(CO)CC1 | N=C(O)N1CCN(CO)CC1 | 62 | 61 |
| NC(=O)N1CCN(Cc2ccccc2)CC1 | N=C(O)N1CCN(Cc2ccccc2)CC1 | 62 | 62 |